**Heats of reaction, calculated (isolated molecules, 298.15 K, ±0.7 kcal/mol)**

| reaction | type | heat of reaction (kcal/mol) |
| --- | --- | --- |
| CC(=O)NCC=Cc1cccc(C=O)c1 + [H][H] -> CC(=O)NCC=Cc1cccc(CO)c1 | hydrogenation of the C=O bond | -16.9 |
| CC(=O)NCC=Cc1cccc(C=O)c1 + O[N+](=O)[O-] -> CC(=O)NCC=Cc1cc(C=O)cc([N+](=O)[O-])c1 + O | nitration of the aromatic ring with nitric acid | -29.0 |
| CC(=O)NCC=Cc1cccc(C=O)c1 + O -> CC(=O)NCCC(O)c1cccc(C=O)c1 | addition of water to the C=C bond | -9.5 |
| CC(=O)NCC=Cc1cccc(C=O)c1 + NO -> CC(=O)NCC=Cc1cccc(C=NO)c1 + O | oxime formation | -12.4 |
| CSC1CC1B(O)O + ClCl -> CSC1C(Cl)C1B(O)O + Cl | chlorination of a saturated carbon | -26.1 |
| CSC1CC1B(O)O + ClCl -> CSC1CC1(Cl)B(O)O + Cl | chlorination of a saturated carbon | -27.7 |
| CSC1CC1B(O)O + [H][H] -> CSCCCB(O)O | opening of the three-membered ring with hydrogen | -29.5 |
| CSC1CC1B(O)O + OO -> CS(=O)C1CC1B(O)O + O | oxidation of the sulfur atom with hydrogen peroxide | -51.6 |
| CC(C)c1coc(Oc2ccccc2)n1 + C -> CCC + Cc1coc(Oc2ccccc2)n1 | exchange of groups with methane | 4.4 |
| CC(C)c1coc(Oc2ccccc2)n1 + C -> CC + CCc1coc(Oc2ccccc2)n1 | exchange of groups with methane | 4.4 |
| CC(C)c1coc(Oc2ccccc2)n1 + ClCl -> CC(C)c1coc(Oc2ccc(Cl)cc2)n1 + Cl | chlorination of the aromatic ring | -28.8 |
| CC(C)c1coc(Oc2ccccc2)n1 + ClCl -> CC(C)(Cl)c1coc(Oc2ccccc2)n1 + Cl | chlorination of a saturated carbon | -32.0 |
| C=CCC(C)CC1CC1 + [H][H] -> C=CCC(C)CC(C)C | opening of the three-membered ring with hydrogen | -37.2 |
| C=CCC(C)CC1CC1 + Br -> CC(CCCBr)CC1CC1 | addition of hydrogen bromide to the C=C bond | -16.5 |
| C=CCC(C)CC1CC1 + [H][H] -> C=CCC(C)CCCC | opening of the three-membered ring with hydrogen | -35.7 |
| C=CCC(C)CC1CC1 + O -> CC(CCCO)CC1CC1 | addition of water to the C=C bond | -7.3 |